# Reaction enthalpies from bond strengths (computed, gas phase, 298.15 K, bond dissociation enthalpies in kJ/mol, machine-learned potential, ±2 kJ/mol)

CNC(=O)CS(C)=O + Cl → CNC(=O)CS(=O)CCl + [H][H]: ΔH 84.7 kJ/mol
  broken: C-H in CNC(=O)CS(C)=O 426.5, Cl-H in Cl 431.1
  formed: C-Cl in CNC(=O)CS(=O)CCl 337.5, H-H in [H][H] 435.4

CNC(=O)Cc1ccc(C#N)cc1 + Cl → N#Cc1ccc(CC(=O)Cl)cc1 + CN: ΔH 72.9 kJ/mol
  broken: C-N in CNC(=O)Cc1ccc(C#N)cc1 408.4, Cl-H in Cl 431.1
  formed: C-Cl in N#Cc1ccc(CC(=O)Cl)cc1 350.3, N-H in CN 416.3